## Effects of one substituent, calculated (isolated molecules, 298.15 K, ±0.5 kcal/mol)

### Bond dissociation enthalpy

substituent: molecule, product, bond dissociation enthalpy (kcal/mol)
- 4-aminophenyl: C=CSC(C=C)c1ccc(N)cc1, C=[C]SC(C=C)c1ccc(N)cc1 + [H], 103.3
- 4-methylphenyl: C=CSC(C=C)c1ccc(C)cc1, C=[C]SC(C=C)c1ccc(C)cc1 + [H], 103.7
- silyl: C=CSC([SiH3])C=C, C=[C]SC([SiH3])C=C + [H], 103.7
- 4-fluorophenyl: C=CSC(C=C)c1ccc(F)cc1, C=[C]SC(C=C)c1ccc(F)cc1 + [H], 103.8
- cyanomethyl: C=CSC(C=C)CC#N, C=[C]SC(C=C)CC#N + [H], 103.9
- 4-pyridyl: C=CSC(C=C)c1ccncc1, C=[C]SC(C=C)c1ccncc1 + [H], 104.0
- isopropenyl: C=CSC(C=C)C(=C)C, C=[C]SC(C=C)C(=C)C + [H], 104.1
- acetamido: C=CSC(C=C)NC(C)=O, C=[C]SC(C=C)NC(C)=O + [H], 104.5

- dimethylamino: CN(C)CC(=O)OCCO, CN(C)C[C]=O + [O]CCO, 97.2
- bromo: O=C(CBr)OCCO, O=[C]CBr + [O]CCO, 98.1
- chloro: O=C(CCl)OCCO, O=[C]CCl + [O]CCO, 98.1
- methylthio: CSCC(=O)OCCO, CSC[C]=O + [O]CCO, 99.3
- amino: NCC(=O)OCCO, NC[C]=O + [O]CCO, 99.4
- vinyl: C=CCC(=O)OCCO, C=CC[C]=O + [O]CCO, 99.7
- dimethylphosphino: CP(C)CC(=O)OCCO, CP(C)C[C]=O + [O]CCO, 100.0
- hydroxy: O=C(CO)OCCO, O=[C]CO + [O]CCO, 101.2

### Deprotonation enthalpy

substituent: molecule, product, deprotonation enthalpy (kcal/mol)
- nitro: Nc1ccc(NC(=O)N[N+](=O)[O-])cc1, Nc1ccc([N-]C(=O)N[N+](=O)[O-])cc1, 337.8
- phenoxy: Nc1ccc(NC(=O)NOc2ccccc2)cc1, Nc1ccc([N-]C(=O)NOc2ccccc2)cc1, 343.5
- benzyl: Nc1ccc(NC(=O)NCc2ccccc2)cc1, Nc1ccc([N-]C(=O)NCc2ccccc2)cc1, 346.8
- methoxy: CONC(=O)Nc1ccc(N)cc1, CONC(=O)[N-]c1ccc(N)cc1, 348.1
- H: NC(=O)Nc1ccc(N)cc1, NC(=O)[N-]c1ccc(N)cc1, 350.6
- ethyl: CCNC(=O)Nc1ccc(N)cc1, CCNC(=O)[N-]c1ccc(N)cc1, 350.6